**Calculated tautomers (isolated molecules, 298.15 K, ±1.2 kJ/mol)**

tautomer A: tautomer B, ΔH (A to B) (kJ/mol), ΔG (A to B) (kJ/mol)
O=CCC1CC1: OC=CC1CC1, 28.4, 30.5
O=CCC1CO1: OC=CC1CO1, 16.4, 20.1
O=CCS: OCC=S, 40.8, 43.6
O=CCS: OC=CS, 17.9, 20.4
O=CC[N+](=O)[O-]: [O-][N+](O)=C=CO, 180.9, 180.9
O=CC[N+](=O)[O-]: O=CC=[N+]([O-])O, 10.8, 18.9
O=CC[N+](=O)[O-]: O=[N+]([O-])C=CO, -8.5, -1.4
O=CCc1ccco1: OC=Cc1ccco1, 4.9, 10.0
O=CCc1cccs1: OC=Cc1cccs1, 16.4, 19.9
C#CC(=S)CC(=O)OC: C#CC(S)=CC(=O)OC, -22.9, -20.4
C#CC(=S)CC(=O)OC: C#CC(=S)C=C(O)OC, 11.0, 16.4
C#CC(=S)CCCl: C#CC(S)=CCCl, -1.4, -4.7